Conformers (calculated, gas phase, atoms numbered as in the SMILES, hydrogens last, ±0.4 kJ/mol)

CS(=O)(=O)[C@@H]1CCCC[C@@H]1NC(=O)N[C@]1(N)[C@@H]2CCC[C@H]2[C@@H]1S

conformer: shape, ΔE (kJ/mol)
1: C1-S2-C5-C6 -176°; C9-C10-N11-C12 139°; C10-N11-C12-O13 -20°; N11-C12-N14-C15 -168°; C12-N14-C15-N16 57°; S2 on C5 equatorial; N11 on C10 axial, 0.0
2: C1-S2-C5-C6 -139°; C9-C10-N11-C12 104°; C10-N11-C12-O13 14°; N11-C12-N14-C15 -169°; C12-N14-C15-N16 60°; S2 on C5 axial; N11 on C10 equatorial; hydrogen bond N16-H···O13 2.29 Å, 6.3
3: C1-S2-C5-C6 -68°; C9-C10-N11-C12 79°; C10-N11-C12-O13 -17°; N11-C12-N14-C15 -173°; C12-N14-C15-N16 60°; S2 on C5 equatorial; N11 on C10 axial; hydrogen bond N11-H···O3 2.12 Å, 6.9
4: C1-S2-C5-C6 177°; C9-C10-N11-C12 61°; C10-N11-C12-O13 -6°; N11-C12-N14-C15 -18°; C12-N14-C15-N16 69°; S2 on C5 equatorial; N11 on C10 axial; hydrogen bond N11-H···O4 2.05 Å, 11.2

CS(=O)(=O)[C@@H]1CCCC[C@@H]1OC(=O)[C@@]1(O)C[C@H](OC(F)(F)F)CN1

1: C1-S2-C5-C6 -177°; C9-C10-O11-C12 136°; C10-O11-C12-O13 -12°; O11-C12-C14-O15 -41°; C12-C14-O15-H38 -55°; S2 on C5 equatorial; O11 on C10 axial; hydrogen bond O15-H···O4 2.08 Å; hydrogen bond N24-H···O13 2.16 Å, 0.0
2: C1-S2-C5-C6 -177°; C9-C10-O11-C12 131°; C10-O11-C12-O13 -3°; O11-C12-C14-O15 -172°; C12-C14-O15-H38 -40°; S2 on C5 equatorial; O11 on C10 axial, 8.3
3: C1-S2-C5-C6 44°; C9-C10-O11-C12 87°; C10-O11-C12-O13 -4°; O11-C12-C14-O15 44°; C12-C14-O15-H38 -63°; S2 on C5 equatorial; O11 on C10 axial, 10.7
4: C1-S2-C5-C6 -159°; C9-C10-O11-C12 150°; C10-O11-C12-O13 4°; O11-C12-C14-O15 -61°; C12-C14-O15-H38 -152°; S2 on C5 axial; O11 on C10 equatorial, 11.0
5: C1-S2-C5-C6 -178°; C9-C10-O11-C12 127°; C10-O11-C12-O13 2°; O11-C12-C14-O15 158°; C12-C14-O15-H38 21°; S2 on C5 equatorial; O11 on C10 axial; hydrogen bond O15-H···O13 2.08 Å, 13.2

CS(=O)(=O)[C@@H]1CCCC[C@@H]1OC(=O)[C@]1(O)C[C@@H](OC(F)(F)F)CN1

1: C1-S2-C5-C6 52°; C9-C10-O11-C12 84°; C10-O11-C12-O13 -2°; O11-C12-C14-O15 172°; C12-C14-O15-H38 11°; S2 on C5 equatorial; O11 on C10 axial; hydrogen bond O15-H···O13 2.03 Å, 0.0
2: C1-S2-C5-C6 -176°; C9-C10-O11-C12 134°; C10-O11-C12-O13 -2°; O11-C12-C14-O15 72°; C12-C14-O15-H38 145°; S2 on C5 equatorial; O11 on C10 axial, 1.3
3: C1-S2-C5-C6 39°; C9-C10-O11-C12 85°; C10-O11-C12-O13 -9°; O11-C12-C14-O15 43°; C12-C14-O15-H38 154°; S2 on C5 equatorial; O11 on C10 axial, 7.5
4: C1-S2-C5-C6 -75°; C9-C10-O11-C12 90°; C10-O11-C12-O13 -8°; O11-C12-C14-O15 171°; C12-C14-O15-H38 51°; S2 on C5 equatorial; O11 on C10 axial; hydrogen bond N24-H···O3 2.25 Å, 11.8
5: C1-S2-C5-C6 178°; C9-C10-O11-C12 120°; C10-O11-C12-O13 5°; O11-C12-C14-O15 155°; C12-C14-O15-H38 31°; S2 on C5 equatorial; O11 on C10 axial; hydrogen bond O15-H···O13 2.15 Å, 15.1

CS(=O)(=O)[C@@H]1CCCC[C@@H]1OC(=O)[C@]1(O)C[C@H](OC(F)(F)F)CN1

1: C1-S2-C5-C6 -177°; C9-C10-O11-C12 133°; C10-O11-C12-O13 -2°; O11-C12-C14-O15 31°; C12-C14-O15-H38 85°; S2 on C5 equatorial; O11 on C10 axial; hydrogen bond N24-H···O13 2.21 Å, 0.0
2: C1-S2-C5-C6 42°; C9-C10-O11-C12 79°; C10-O11-C12-O13 1°; O11-C12-C14-O15 64°; C12-C14-O15-H38 109°; S2 on C5 equatorial; O11 on C10 axial; hydrogen bond N24-H···O13 2.20 Å, 0.5
3: C1-S2-C5-C6 -154°; C9-C10-O11-C12 151°; C10-O11-C12-O13 6°; O11-C12-C14-O15 -179°; C12-C14-O15-H38 0°; S2 on C5 axial; O11 on C10 equatorial; hydrogen bond O15-H···O13 2.00 Å, 1.7
4: C1-S2-C5-C6 -59°; C9-C10-O11-C12 138°; C10-O11-C12-O13 -10°; O11-C12-C14-O15 -178°; C12-C14-O15-H38 7°; S2 on C5 equatorial; O11 on C10 axial; hydrogen bond O15-H···O13 2.02 Å, 2.0
5: C1-S2-C5-C6 -51°; C9-C10-O11-C12 166°; C10-O11-C12-O13 -5°; O11-C12-C14-O15 -45°; C12-C14-O15-H38 -30°; S2 on C5 axial; O11 on C10 equatorial; hydrogen bond O15-H···O3 1.93 Å, 4.4